Reaction energies (calculated, isolated molecules, 298.15 K, ±0.03 eV):

reaction                                                                                                         reaction enthalpy (eV)  ΔG (eV)  log10 K
C#Cc1ccc2nc(C(=O)OC)[nH]c2c1 + hydrogen ([H][H]) → C=Cc1ccc2nc(C(=O)OC)[nH]c2c1                                  -1.777                  -1.398   23.6
C#Cc1ccc2nc(C(=O)OC)[nH]c2c1 + water (O) → C#Cc1ccc2nc(C(=O)O)[nH]c2c1 + methanol (CO)                           0.136                   0.090    -1.5
CSC=CN=[N+]=[N-] + hydrogen chloride (Cl) → CSC(Cl)CN=[N+]=[N-]                                                  -0.464                  0.028    -0.5
CSC=CN=[N+]=[N-] + 1,3-butadiene (C=CC=C) → CSC1CC=CCC1N=[N+]=[N-]                                               -1.683                  -1.025   17.3
CC(=O)NCNCN + methane (C) → ethane (CC) + NCNCNC=O                                                               0.380                   0.373    -6.3
CC(=O)NCNCN + chlorine (ClCl) → CC(=O)NCNC(N)Cl + hydrogen chloride (Cl)                                         -1.529                  -1.511   25.5
C#Cc1ccc(C(=O)O)nc1 + chlorine (ClCl) → C#Cc1cnc(C(=O)O)cc1Cl + hydrogen chloride (Cl)                           -1.194                  -1.172   19.8
O=C(S)C=CC(O)c1ccncc1 + methane (C) → C=CC(=O)S + CC(O)c1ccncc1                                                  0.172                   0.063    -1.1
O=C(S)C=CC(O)c1ccncc1 + hydrogen bromide (Br) → O=C(S)CC(Br)C(O)c1ccncc1                                         -0.761                  -0.263   4.4
CN=CCC(=O)O + methanol (CO) → CN=CCC(=O)OC + water (O)                                                           -0.214                  -0.160   2.7
CN=CCC(=O)O + methane (C) → CCC=NC + formic acid (O=CO)                                                          0.380                   0.306    -5.2
COC(=O)c1cccc(C(=O)O)c1C#N + nitric acid (O[N+](=O)[O-]) → COC(=O)c1c([N+](=O)[O-])ccc(C(=O)O)c1C#N + water (O)  -0.994                  -0.927   15.7
COC(=O)c1cccc(C(=O)O)c1C#N + chlorine (ClCl) → N#Cc1c(C(=O)O)cccc1C(=O)OCCl + hydrogen chloride (Cl)             -1.195                  -1.154   19.5
CCc1cccnc1C(N)=O + water (O) → CCc1cccnc1C(=O)O + ammonia (N)                                                    0.107                   0.118    -2.0
CCc1cccnc1C(N)=O + chlorine (ClCl) → CCc1ccc(Cl)nc1C(N)=O + hydrogen chloride (Cl)                               -1.325                  -1.306   22.1
O=S(=O)(CCl)NCCl + chlorine (ClCl) → O=S(=O)(NCCl)C(Cl)Cl + hydrogen chloride (Cl)                               -0.949                  -0.922   15.6
O=S(=O)(CCl)NCCl + chlorine (ClCl) → O=S(=O)(CCl)NC(Cl)Cl + hydrogen chloride (Cl)                               -1.044                  -1.013   17.1
CN(C=CCC(=O)O)C[SiH3] + methane (C) → acetic acid (CC(=O)O) + CC=CN(C)C[SiH3]                                    0.101                   -0.020   0.3
CN(C=CCC(=O)O)C[SiH3] → CC=CN(C)C[SiH3] + carbon dioxide (O=C=O)                                                 -0.293                  -0.761   12.9